## Electron affinities of radicals, computed (gas phase, 298.15 K, from a machine-learned potential, ±0.5 kcal/mol)

radical	anion	electron affinity (kcal/mol)
[CH2]C(=O)NC1OC1S	[CH2-]C(=O)NC1OC1S	46.6
C#CC[CH]C(=O)N=CC1CCC1	C#CC[CH-]C(=O)N=CC1CCC1	50.2
CC(=O)NC1OC1[S]	CC(=O)NC1OC1[S-]	69.8
CC(=O)[N]C1OC1S	CC(=O)[N-]C1OC1S	73.9
[C]#CCCC(=O)N=CC1CCC1	[C-]#CCCC(=O)N=CC1CCC1	76.0